Bonds broken and formed (computed, gas phase, 298.15 K, bond dissociation enthalpies in kJ/mol, from a machine-learned potential, ±2 kJ/mol)

C#CC(C=C)OC(=O)CS + Cl → C=CCl + C#CCOC(=O)CS: ΔH 37.3 kJ/mol
  broken: C-C in C#CC(C=C)OC(=O)CS 369.1, Cl-H in Cl 431.1
  formed: C-Cl in C=CCl 396.0, C-H in C#CCOC(=O)CS 366.9

C#CCC(=O)OC(C#CC)C=C + ClCl → Cl + C#CCC(=O)OC(Cl)(C#CC)C=C: ΔH -105.8 kJ/mol
  broken: H-C in C#CCC(=O)OC(C#CC)C=C 328.1, Cl-Cl in ClCl 242.0
  formed: H-Cl in Cl 431.1, C-Cl in C#CCC(=O)OC(Cl)(C#CC)C=C 244.8